**Bond lengths and angles, calculated (isolated molecules, atoms numbered as in the SMILES, hydrogens last)**

CC(=O)/C=N\CCF:

bond   length (Å)
C1-C2  1.502
C2=O3  1.211
C2-C4  1.514
C4=N5  1.271
N5-C6  1.457
C6-C7  1.509
C7-F8  1.393

angle     value (degrees)
C1-C2-O3  123.3
C1-C2-C4  115.0
O3-C2-C4  121.7
C2-C4-N5  128.0
C4-N5-C6  119.3
N5-C6-C7  108.7
C6-C7-F8  109.1

CC(=O)/C=N/CCl:

bond    length (Å)
C1-C2   1.498
C2=O3   1.213
C2-C4   1.499
C4=N5   1.270
N5-C6   1.441
C6-Cl7  1.779

angle      value (degrees)
C1-C2-O3   123.9
C1-C2-C4   118.0
O3-C2-C4   118.1
C2-C4-N5   120.5
C4-N5-C6   116.1
N5-C6-Cl7  109.0

CC(=O)/C=N/CF:

bond   length (Å)
C1-C2  1.500
C2=O3  1.213
C2-C4  1.498
C4=N5  1.270
N5-C6  1.423
C6-F7  1.383

angle     value (degrees)
C1-C2-O3  123.5
C1-C2-C4  118.3
O3-C2-C4  118.3
C2-C4-N5  119.9
C4-N5-C6  119.4
N5-C6-F7  114.4

CC(=O)/C=N\CF:

bond   length (Å)
C1-C2  1.502
C2=O3  1.213
C2-C4  1.505
C4=N5  1.270
N5-C6  1.429
C6-F7  1.377

angle     value (degrees)
C1-C2-O3  123.2
C1-C2-C4  116.0
O3-C2-C4  120.8
C2-C4-N5  126.5
C4-N5-C6  122.2
N5-C6-F7  107.4